Deprotonation enthalpy by substituent, computed (gas phase, 298.15 K, from a machine-learned potential, ±0.5 kcal/mol):

substituent,molecule,product,deprotonation enthalpy (kcal/mol)
carbamoyl,NC(=O)CNS(=O)(=O)CC(=O)O,NC(=O)[CH-]NS(=O)(=O)CC(=O)O,334.1
methoxycarbonyl,COC(=O)CNS(=O)(=O)CC(=O)O,COC(=O)[CH-]NS(=O)(=O)CC(=O)O,339.9
acetyl,CC(=O)CNS(=O)(=O)CC(=O)O,CC(=O)[CH-]NS(=O)(=O)CC(=O)O,336.6
formyl,O=CCNS(=O)(=O)CC(=O)O,O=C[CH-]NS(=O)(=O)CC(=O)O,328.0
cyano,N#CCNS(=O)(=O)CC(=O)O,N#C[CH-]NS(=O)(=O)CC(=O)O,350.3